**Calculated reaction enthalpies from bond strengths (isolated molecules, 298.15 K, bond dissociation enthalpies in kcal/mol, machine-learned potential, ±0.5 kcal/mol)**

CC#CC1C=CC=CC=C1 + methane, C -> CC1C=CC=CC=C1 + propyne, C#CC: ΔH 4.5 kcal/mol
  broken: C-C in CC#CC1C=CC=CC=C1 97.4, C-H in methane, C 104.7
  formed: C-C in CC1C=CC=CC=C1 64.2, C-H in propyne, C#CC 133.4